# Enthalpies of isomers (calculated, gas phase, 298.15 K)

## C9H13NO (±0.2 kcal/mol)

isomer: ΔH relative to the lowest isomer listed (kcal/mol)
- CC(C)[N@@]1C[C@@H]1c1ccco1: 0.0
- CC(C)[N@@]1C[C@H]1c1ccco1: 1.6

## C9H18O2Si (±0.5 kcal/mol)

- CC(=O)CCC(=O)C[Si](C)(C)C: 0.0
- CC/C(O)=C/C(=O)C[Si](C)(C)C: 1.2
- C=C(C)COC(=O)C[Si](C)(C)C: 9.0
- C=C(C)CC(=O)OC[Si](C)(C)C: 16.0
- C=CCCC(=O)OC[Si](C)(C)C: 18.4

## C13H15N3OS (±0.8 kcal/mol)

- Nc1ccc(CNC(=O)[C@@H](N)c2cccs2)cc1: 0.0
- Nc1ccc([C@@H](N)C(=O)NCc2cccs2)cc1: 0.0